**Computed tautomeric equilibria (gas phase, 298.15 K, from a machine-learned potential, ±0.3 kcal/mol)**

| tautomer A | tautomer B | ΔH (A to B) (kcal/mol) | ΔG (A to B) (kcal/mol) |
| --- | --- | --- | --- |
| O=c1cc(Cl)[nH]o1 | Oc1cc(Cl)no1 | -0.3 | -0.4 |
| O=C1CC(Cl)=NO1 | Oc1cc(Cl)no1 | 4.8 | 4.9 |